**Electron affinities of radicals (calculated, isolated molecules, 298.15 K, ±2 kJ/mol)**

{"radical": "[O]CC1=NOCC1", "anion": "[O-]CC1=NOCC1", "electron_affinity_kj_per_mol": 230}
{"radical": "[O]c1cccc2ccccc12", "anion": "[O-]c1cccc2ccccc12", "electron_affinity_kj_per_mol": 221}
{"radical": "CC(C)C[N]C(=O)C(N)N", "anion": "CC(C)C[N-]C(=O)C(N)N", "electron_affinity_kj_per_mol": 289}
{"radical": "CC(C)CNC(=O)[C](N)N", "anion": "CC(C)CNC(=O)[C-](N)N", "electron_affinity_kj_per_mol": 77}
{"radical": "CC(C)CNC(=O)C([NH])N", "anion": "CC(C)CNC(=O)C([NH-])N", "electron_affinity_kj_per_mol": 162}